Computed positions (nm), displacements from the relaxed shape (nm), forces (kJ/mol/nm, ±9) and work on the way back, half of force times distance (kJ/mol), a distorted molecule. Atoms in the order of the SMILES, hydrogens last

C/N=C(\CS)N(C)C:

20
positions, displacements, forces, work
C -0.0694 0.0079 0.2503 0.0007 -0.0042 0.0024 -2382 1555 1565 2.2
N -0.0104 0.0548 0.1346 -0.0092 -0.0075 0.0043 1726 2528 -611 18.7
C 0.0064 -0.0128 0.0311 -0.0049 0.0010 0.0030 -739 -2412 -956 0.8
C -0.0508 -0.1504 0.0169 -0.0025 0.0016 -0.0011 571 -1678 -295 1.9
S -0.2158 -0.1485 -0.0602 -0.0014 0.0041 -0.0038 379 -558 -330 0.8
N 0.0828 0.0249 -0.0740 -0.0069 -0.0033 0.0039 584 1316 -806 5.8
C 0.0462 -0.0103 -0.2175 -0.0085 -0.0008 -0.0038 1068 -663 2006 8.1
C 0.1378 0.1598 -0.0581 -0.0043 -0.0033 0.0097 -116 217 -2147 10.5
H -0.0959 0.1035 0.3148 -0.0025 0.0071 0.0023 547 -2177 -819 9.4
H -0.1639 -0.0425 0.2260 -0.0001 -0.0027 -0.0001 -127 -34 485 0.0
H -0.0079 -0.0622 0.3028 -0.0015 -0.0061 -0.0019 430 -222 637 0.3
H -0.0570 -0.1967 0.1164 -0.0042 0.0007 -0.0001 -57 28 -435 -0.2
H 0.0143 -0.2182 -0.0474 0.0022 -0.0016 -0.0021 -825 859 843 2.5
H -0.2591 -0.0583 0.0235 0.0074 0.0003 0.0002 -552 632 469 1.9
H -0.0373 0.0573 -0.2462 -0.0101 0.0060 0.0072 515 -836 -388 6.5
H 0.1421 0.0022 -0.2731 -0.0001 -0.0020 0.0040 -1001 252 85 0.0
H 0.0269 -0.1221 -0.2160 0.0021 -0.0085 0.0036 -333 1612 -464 8.0
H 0.2051 0.1690 -0.1441 -0.0095 -0.0085 0.0036 424 122 414 1.8
H 0.0637 0.2394 -0.0805 0.0007 0.0012 -0.0037 31 -388 668 1.5
H 0.1887 0.1767 0.0356 -0.0012 0.0000 0.0070 -145 -157 79 -0.4

Sum of the work: 80.1 kJ/mol. Energy above the relaxed shape: 81.3 kJ/mol